Calculated enthalpies of isomers (isolated molecules, 298.15 K)

C5H13BN2O2 (±0.2 kcal/mol)

isomer	enthalpy above the lowest of these (kcal/mol)
NN[C@H]1CCC[C@H]1B(O)O	0.0
NN[C@H]1CCC[C@@H]1B(O)O	2.3

C14H17N5O4 (±1 kcal/mol)

isomer	enthalpy above the lowest of these (kcal/mol)
CN[C@]1(C(=O)NC[C@H](CO)C(=O)n2nnc3ccccc32)CO1	0.0
C=CONc1ocnc1NC(=O)Nc1ccc(CO)c(CN)c1	15.8
O=C(c1cnc([C@H](O)[N+](=O)[O-])cn1)[C@]12CCN[C@H]1[C@@H]1NCC[C@@H]12	54.6
OCCc1c(NO)cccc1NO[C@H](C#Cn1cnnc1)CO	111.9

C7H15NO2Si (±0.5 kcal/mol)

isomer	enthalpy above the lowest of these (kcal/mol)
CC(=O)NCO[SiH2]C1CCC1	0.0
C[Si](C)(C)COCOCC#N	16.5

C2H7NO2Si (±0.3 kcal/mol)

isomer	enthalpy above the lowest of these (kcal/mol)
N[SiH2]CC(=O)O	0.0
CN([SiH3])C(=O)O	10.8
NC(=O)CO[SiH3]	11.4
O=C(O)CN[SiH3]	19.9
N[C@H]([SiH3])C(=O)O	32.5

C11H25N3O2S (±0.3 kcal/mol)

isomer	enthalpy above the lowest of these (kcal/mol)
CO[C@H]1[C@@H]([C@H](CO)NN)SCN[C@H]1C(C)(C)C	0.0
CO[C@H]1[C@H]([C@@H](CO)NN)SCN[C@@H]1C(C)(C)C	4.2
CO[C@H]1[C@H]([C@H](CO)NN)SCN[C@@H]1C(C)(C)C	5.9
CO[C@H]1[C@H]([C@H](CO)NN)SCN[C@H]1C(C)(C)C	6.7

C14H16ClNO2 (±0.3 kcal/mol)

isomer	enthalpy above the lowest of these (kcal/mol)
C[C@]1(Cl)CC[C@@H](Oc2ccccc2)C[C@]1(O)C#N	0.0
C[C@]1(Cl)CC[C@H](Oc2ccccc2)C[C@]1(O)C#N	0.1
C[C@]1(Cl)CC[C@H](Oc2ccccc2)C[C@@]1(O)C#N	0.8
C[C@]1(Cl)CC[C@@H](Oc2ccccc2)C[C@@]1(O)C#N	1.8